Vibrations of C=Cc1cccc(C(C)(C)C)c1C(C)=O, C14H18O, calculated (isolated molecules, harmonic):

Vibrational wavenumbers, cm⁻¹: 56, 75, 98, 106, 135, 154, 166, 184, 224, 235, 264, 272, 303, 312, 324, 352, 371, 386, 405, 444, 487, 531, 544, 568, 602, 624, 654, 705, 762, 770, 817, 827, 905, 928, 939, 947, 956, 966, 975, 996, 1026, 1045, 1050, 1054, 1057, 1078, 1136, 1169, 1209, 1237, 1243, 1271, 1287, 1294, 1310, 1336, 1391, 1400, 1403, 1432, 1439, 1470, 1474, 1478, 1488, 1496, 1497, 1504, 1515, 1523, 1536, 1614, 1632, 1676, 1755, 3028, 3032, 3038, 3047, 3099, 3103, 3111, 3115, 3123, 3143, 3145, 3149, 3159, 3159, 3185, 3201, 3230, 3243
Zero-point energy: 7.700 eV
Entropy at 298.15 K (vibrations below 60 cm^-1 counted as 60): 510.3 J/(mol K)
Rotational constants (GHz): 0.901, 0.520, 0.381